Computed enthalpies of isomers (isolated molecules, 298.15 K)

C6H12FN (±0.008 eV):

isomer: enthalpy above the lowest of these (eV)
- CN(C)[C@H]1CC[C@@H]1F: 0.000
- CN(C)[C@H]1CC[C@H]1F: 0.182

C13H19N3OS2 (±0.013 eV):

- CC(=O)c1snnc1[C@H](C)[C@H]1CC[C@H]2CNC[C@@H]2S1: 0.000
- CC(=O)c1snnc1[C@H](C)[C@H]1CC[C@@H]2CNC[C@H]2S1: 0.045
- CC(=O)c1snnc1[C@H](C)[C@H]1CC[C@@H]2CNC[C@@H]2S1: 0.049
- CC(=O)c1snnc1[C@H](C)[C@@H]1CC[C@H]2CNC[C@H]2S1: 0.067

C11H7ClO2 (±0.03 eV):

- O=C(O)c1ccc2cccc(Cl)c2c1: 0.000
- O=C(O)c1ccc2c(Cl)cccc2c1: 0.001
- O=C(O)c1cccc2ccc(Cl)cc12: 0.109
- C#CCC(=O)C(=O)c1ccc(Cl)cc1: 3.153

C13H14F3N3OS2 (±0.014 eV):

- CN[C@]1(OC(F)(F)F)c2c(ccc3cnsc23)C[C@@]1(N)SC: 0.000
- CN[C@]1(OC(F)(F)F)c2c(ccc3cnsc23)C[C@]1(N)SC: 0.048

C6H10O2S (±0.008 eV):

- C=C/C=C/OC[S@](C)=O: 0.000
- C=C/C=C\OC[S@](C)=O: 0.011

C14H27NO3S (±0.013 eV):

- C=C[C@]1([C@@H](S)OCC)CCC[C@](N)(CO)[C@H]1CCO: 0.000
- C=C[C@]1([C@H](S)OCC)CCC[C@@](N)(CO)[C@H]1CCO: 0.173
- C=C[C@]1([C@H](S)OCC)CCC[C@@](N)(CO)[C@@H]1CCO: 0.179
- C=C[C@]1([C@H](S)OCC)CCC[C@](N)(CO)[C@H]1CCO: 0.284

C7H13N3 (±0.02 eV):

- C=C(C)C[C@](N)(C#N)CN: 0.000
- C=CCC[C@](N)(C#N)CN: 0.160
- C=CC[C@](N)(C#N)CCN: 0.179
- N#C[C@](N)(CN)C1CCC1: 0.209
- CN(C)/C=C/N(C)CC#N: 1.000
- [N-]=[N+]=C[C@H]1CCC[C@@H]1CN: 1.020
- C[C@H](CCC1CC1)N=[N+]=[N-]: 1.724
- [N-]=[N+]=NCCCCC1CC1: 1.885

C17H28O2 (±0.013 eV):

- COC(=O)[C@H](C1CCCCC1)[C@@H]1CC[C@H]2CC[C@]21C: 0.000
- COC(=O)[C@H](C1CCCCC1)[C@H]1CC[C@@H]2CC[C@@]21C: 0.033
- COC(=O)[C@H](C1CCCCC1)[C@H]1CC[C@H]2CC[C@@]21C: 0.866
- COC(=O)[C@H](C1CCCCC1)[C@H]1CC[C@@H]2CC[C@]21C: 0.891